Computed geometry (isolated molecules, Å, at the energy minimum):

COC(=O)Nc1cc(F)cnc1Cl, C7H6ClFN2O2

19
COC(=O)Nc1cc(F)cnc1Cl
H 1.680 0.194 -3.723
C 0.348 0.329 -1.472
H 1.149 1.834 -4.188
C -0.840 -1.070 3.316
F -1.006 -3.130 2.207
H -1.105 -1.523 4.260
H -0.351 -1.839 0.048
C -0.272 0.801 2.155
N 0.191 0.833 -0.209
C -0.415 -1.248 0.946
H 0.347 1.820 -0.095
C 0.883 0.928 -3.656
N -0.595 0.242 3.296
O 0.691 1.332 -2.296
C -0.754 -1.817 2.159
H -0.034 0.503 -4.056
Cl 0.038 2.511 2.189
O 0.206 -0.820 -1.809
C -0.160 0.120 0.929

Rotational constants (GHz): 0.949, 0.476, 0.318

COC(=O)Nc1cccc(SC)c1O, C9H11NO3S

25
COC(=O)Nc1cccc(SC)c1O
O 0.058 0.887 1.855
H 2.589 2.447 -3.707
C -0.009 -2.245 3.705
O 1.531 2.698 -1.939
C -1.592 -1.904 -0.700
C 0.808 1.560 -1.986
C -0.841 -0.843 -1.203
S -1.461 -1.243 3.294
H -0.680 -0.731 -2.262
H 0.778 1.807 0.022
N 0.466 1.202 -0.718
H 2.481 4.094 -3.028
H 0.903 -1.746 3.387
C -1.244 -1.118 1.544
H 1.078 3.361 -3.853
C -1.800 -2.046 0.662
H -0.248 0.692 2.755
C -0.501 -0.052 1.046
C 1.943 3.173 -3.222
H -0.002 -2.362 4.786
H -2.387 -2.862 1.057
C -0.293 0.093 -0.333
H -0.086 -3.220 3.232
H -2.018 -2.620 -1.388
O 0.527 0.977 -3.005

Rotational constants (GHz): 1.488, 0.295, 0.257

COC(=O)Nc1cccnc1, C7H8N2O2

19
COC(=O)Nc1cccnc1
H -2.681 -2.223 3.076
H 0.601 0.227 2.783
H -1.385 -0.958 -0.823
O 0.092 0.231 -1.992
C -0.188 -0.316 2.272
H 2.954 2.405 -2.796
O 1.872 1.482 -1.375
H 2.274 0.836 -3.307
C -2.007 -1.673 2.432
C 2.086 1.758 -2.762
C -1.290 -0.972 0.249
C -2.168 -1.685 1.055
C -0.268 -0.266 0.877
N -1.029 -0.997 3.042
H 1.219 2.255 -3.188
H -2.976 -2.248 0.610
C 0.810 0.687 -1.136
H 1.387 0.961 0.773
N 0.697 0.496 0.209

Rotational constants (GHz): 3.839, 0.561, 0.491

COC(=O)Nc1nc([C@H](Br)C(=O)OCC(=O)[C@H]2CS2)nn1C(N)=O, C11H12BrN5O6S

36
COC(=O)Nc1nc([C@H](Br)C(=O)OCC(=O)[C@H]2CS2)nn1C(N)=O
C 0.396 -2.780 4.160
C 0.046 -4.207 3.936
H -1.159 2.416 2.668
H -0.999 3.412 -1.595
N -1.013 1.765 1.920
N -0.663 2.684 -2.215
H -0.677 5.797 -5.053
H 1.869 -3.605 2.066
N -0.526 -0.020 0.021
C 1.856 -2.519 2.034
H -0.994 4.191 -5.767
O -1.320 3.395 0.349
C -0.498 1.459 -1.643
O 0.434 -0.806 2.895
C -0.400 4.749 -5.050
H 0.122 -4.588 2.928
O 0.080 2.253 -4.357
H 2.843 -2.146 2.298
N -0.093 0.334 -2.181
C 0.842 -1.939 3.014
H -0.175 -2.229 4.895
H 0.654 4.629 -5.285
C -0.366 2.994 -3.529
H -0.664 0.835 2.102
N -0.771 1.281 -0.310
C 0.460 -2.519 0.190
H -0.769 -4.598 4.527
S 1.594 -3.972 4.831
O 1.615 -2.064 0.704
O -0.667 4.291 -3.720
O -0.286 -3.252 0.776
C -1.062 2.252 0.677
C -0.132 -0.525 -1.120
H 1.197 -2.035 -1.769
C 0.271 -1.953 -1.209
Br -1.045 -2.977 -2.190

Rotational constants (GHz): 0.289, 0.096, 0.077